Computed isomers (isolated molecules, 298.15 K, ±0.018 eV)

C9H9BrOS

isomer: ΔH relative to the lowest isomer listed (eV)
CSc1cccc(C(=O)CBr)c1: 0.000
CSCC(=O)c1cccc(Br)c1: 0.008
S=C(Cc1ccccc1)OCBr: 0.395
C=C[C@@H](Br)O/C=C\c1cccs1: 1.504

C15H22N6S

C[C@@]1(S)CC[C@@H](C#N)CC[C@H]1/C=N/c1nc(N)cc(CN)n1: 0.000
C[C@@]1(S)CC[C@@H](C#N)CC[C@@H]1/C=N/c1nc(N)cc(CN)n1: 0.036
C[C@@]1(S)CC[C@@H](C#N)CC[C@H]1/C=N\c1nc(N)cc(CN)n1: 0.176
C[C@@]1(S)CC[C@H](C#N)CC[C@@H]1/C=N\c1nc(N)cc(CN)n1: 0.215